# Effects of one substituent (calculated, isolated molecules, 298.15 K, ±0.02 eV)

## Bond dissociation enthalpy

substituent: molecule; product; bond dissociation enthalpy (eV)
methyl: CCCCCCC1CC1; [CH2]CCC + [CH2]CC1CC1; 3.826
ethyl: CCCCCCCC1CC1; [CH2]CCCC + [CH2]CC1CC1; 3.831
methylthio: CSCCCCCC1CC1; [CH2]CCSC + [CH2]CC1CC1; 3.834
cyclopropyl: C(CCC1CC1)CCC1CC1; [CH2]CCC1CC1 + [CH2]CC1CC1; 3.835
amino: NCCCCCC1CC1; [CH2]CCN + [CH2]CC1CC1; 3.849
dimethylamino: CN(C)CCCCCC1CC1; [CH2]CCN(C)C + [CH2]CC1CC1; 3.849
mercapto: SCCCCCC1CC1; [CH2]CCS + [CH2]CC1CC1; 3.850
isopropyl: CC(C)CCCCCC1CC1; [CH2]CCC(C)C + [CH2]CC1CC1; 3.855
acetyl: CC(=O)CCCCCC1CC1; [CH2]CCC(C)=O + [CH2]CC1CC1; 3.856
tert-butyl: CC(C)(C)CCCCCC1CC1; [CH2]CCC(C)(C)C + [CH2]CC1CC1; 3.859
hydroxymethyl: OCCCCCCC1CC1; [CH2]CCCO + [CH2]CC1CC1; 3.859
bromo: BrCCCCCC1CC1; [CH2]CCBr + [CH2]CC1CC1; 3.866
carbamoyl: NC(=O)CCCCCC1CC1; [CH2]CCC(N)=O + [CH2]CC1CC1; 3.868
phenyl: c1ccc(CCCCCC2CC2)cc1; [CH2]CCc1ccccc1 + [CH2]CC1CC1; 3.871
acetoxy: CC(=O)OCCCCCC1CC1; [CH2]CCOC(C)=O + [CH2]CC1CC1; 3.872
chloro: ClCCCCCC1CC1; [CH2]CCCl + [CH2]CC1CC1; 3.873
trifluoromethyl: FC(F)(F)CCCCCC1CC1; [CH2]CCC(F)(F)F + [CH2]CC1CC1; 3.876
methoxycarbonyl: COC(=O)CCCCCC1CC1; [CH2]CCC(=O)OC + [CH2]CC1CC1; 3.878
cyano: N#CCCCCCC1CC1; [CH2]CCC#N + [CH2]CC1CC1; 3.881
nitro: O=[N+]([O-])CCCCCC1CC1; [CH2]CC[N+](=O)[O-] + [CH2]CC1CC1; 3.885

substituent: molecule; product; bond dissociation enthalpy (eV)
ethynyl: C#CCCC(C)OOC; C#C[CH2] + [CH2]C(C)OOC; 3.496
amino: COOC(C)CCN; [CH2]C(C)OOC + [CH2]N; 3.607
mercapto: COOC(C)CCS; [CH2]C(C)OOC + [CH2]S; 3.682
carbamoyl: COOC(C)CCC(N)=O; [CH2]C(C)OOC + [CH2]C(N)=O; 3.838
methyl: CCCC(C)OOC; [CH2]C + [CH2]C(C)OOC; 3.894
chloro: COOC(C)CCCl; [CH2]C(C)OOC + [CH2]Cl; 3.929
H: CCC(C)OOC; [CH3] + [CH2]C(C)OOC; 3.932
acetoxy: COOC(C)CCOC(C)=O; [CH2]C(C)OOC + [CH2]OC(C)=O; 3.952

## Deprotonation enthalpy

substituent: molecule; product; deprotonation enthalpy (eV)
nitro: C#CCC(=O)NC[N+](=O)[O-]; C#CCC(=O)N[CH-][N+](=O)[O-]; 14.900
formyl: C#CCC(=O)NCC=O; C#CCC(=O)N[CH-]C=O; 15.148
acetyl: C#CCC(=O)NCC(C)=O; C#CCC(=O)N[CH-]C(C)=O; 15.267
carboxy: C#CCC(=O)NCC(=O)O; C#CCC(=O)N[CH-]C(=O)O; 15.421
cyano: C#CCC(=O)NCC#N; C#CCC(=O)N[CH-]C#N; 15.522
methylsulfonyl: C#CCC(=O)NCS(C)(=O)=O; C#CCC(=O)N[CH-]S(C)(=O)=O; 15.601
methoxycarbonyl: C#CCC(=O)NCC(=O)OC; C#CCC(=O)N[CH-]C(=O)OC; 15.615
carbamoyl: C#CCC(=O)NCC(N)=O; C#CCC(=O)N[CH-]C(N)=O; 15.702